Computed heats of reaction (isolated molecules, 298.15 K, ±3 kJ/mol)

reaction: type; ΔH (kJ/mol); Gibbs energy of reaction (kJ/mol); log10 K
CC(=O)C1CCCC1C1CC1 + [H][H] → CC(=O)C1CCCC1C(C)C: opening of the three-membered ring with hydrogen; -155.8; -120.9; 21.2
CC(=O)C1CCCC1C1CC1 + NO → CC(=NO)C1CCCC1C1CC1 + O: oxime formation; -44.7; -36.9; 6.5
CC(=O)C1CCCC1C1CC1 + [H][H] → CC(O)C1CCCC1C1CC1: hydrogenation of the C=O bond; -57.0; -16.8; 2.9
CC(=O)C1CCCC1C1CC1 + CO → COC(C)(O)C1CCCC1C1CC1: addition of methanol to the carbonyl group; -27.6; 32.2; -5.6
CC(=O)C1CCCC1C1CC1 + ClCl → CC(=O)C1CC(Cl)CC1C1CC1 + Cl: chlorination of a saturated carbon; -129.3; -125.3; 22.0
CC(=O)C1CCCC1C1CC1 + C → CC1CCCC1C1CC1 + CC=O: exchange of groups with methane; 41.3; 32.2; -5.6
CC(=O)C1CCCC1C1CC1 + CN → CN=C(C)C1CCCC1C1CC1 + O: imine formation with methylamine; 5.0; 12.2; -2.1
CC(=O)C1CCCC1C1CC1 + [H][H] → CCCC1CCCC1C(C)=O: opening of the three-membered ring with hydrogen; -149.3; -116.1; 20.3